Bonds broken and formed (calculated, gas phase, 298.15 K, bond dissociation enthalpies in kcal/mol, machine-learned potential, ±0.5 kcal/mol)

C#CCNC(=O)OCC + CCl → C + C#CCNC(=O)OC(C)Cl
Broken: H-C in C#CCNC(=O)OCC 97.8, C-Cl in CCl 83.6
Formed: H-C in C 104.7, C-Cl in C#CCNC(=O)OC(C)Cl 83.9
ΔH = 181.4 - 188.6 = -7.2 kcal/mol

C#CCNC(=O)OCO + CCl → C#CCNC(=O)OC + OCCl
Broken: O-C in C#CCNC(=O)OCO 94.4, C-Cl in CCl 83.6
Formed: O-C in C#CCNC(=O)OC 88.0, C-Cl in OCCl 83.2
ΔH = 178.0 - 171.2 = 6.8 kcal/mol

C#CCOC(=O)NCF + ClCl → O=C(NCF)OCCl + C#CCl
Broken: C-C in C#CCOC(=O)NCF 121.2, Cl-Cl in ClCl 57.8
Formed: C-Cl in O=C(NCF)OCCl 79.9, C-Cl in C#CCl 109.6
ΔH = 179.0 - 189.5 = -10.5 kcal/mol

C#CCOC(=O)NCO + Br → C#CCOC(=O)NCBr + O
Broken: C-O in C#CCOC(=O)NCO 93.4, Br-H in Br 87.2
Formed: C-Br in C#CCOC(=O)NCBr 65.1, O-H in O 118.6
ΔH = 180.6 - 183.7 = -3.1 kcal/mol